**Electron affinities of radicals, calculated (gas phase, 298.15 K, from a machine-learned potential, ±1.8 kJ/mol)**

| radical | anion | electron affinity (kJ/mol) |
| --- | --- | --- |
| COCNC(=O)[C](C)N | COCNC(=O)[C-](C)N | 96.9 |
| C1CC1C1[N]C1C1CO1 | C1CC1C1[N-]C1C1CO1 | 141.3 |
| [N-]=[N+]=NC=C[NH] | [N-]=[N+]=NC=C[NH-] | 143.8 |
| COCNC(=O)C(C)[NH] | COCNC(=O)C(C)[NH-] | 159.5 |
| O=C1NC[C]1Cl | O=C1NC[C-]1Cl | 188.3 |
| CC(C)CN=CC[O] | CC(C)CN=CC[O-] | 203.0 |
| OCC1CN=N[N]1 | OCC1CN=N[N-]1 | 230.9 |
| CC(C=O)=N[O] | CC(C=O)=N[O-] | 234.1 |
| [O]CC1CN=NN1 | [O-]CC1CN=NN1 | 244.6 |
| COC[N]C(=O)C(C)N | COC[N-]C(=O)C(C)N | 292.1 |
| O=C1[N]CC1Cl | O=C1[N-]CC1Cl | 309.5 |